## Calculated bonds broken and formed (gas phase, 298.15 K, bond dissociation enthalpies in kJ/mol, from a machine-learned potential, ±2 kJ/mol)

CC(C)CC(Cl)=C=O + ammonia, N -> NCC(Cl)=C=O + propane, CCC; broken C-C in CC(C)CC(Cl)=C=O 326, N-H in ammonia, N 449; formed C-N in NCC(Cl)=C=O 317, C-H in propane, CCC 412; ΔH 775 - 729 = 46 kJ/mol

CC(C)CC=C=O + ammonia, N -> CC(C)CC(N)=C=O + hydrogen, [H][H]; broken C-H in CC(C)CC=C=O 422, N-H in ammonia, N 449; formed C-N in CC(C)CC(N)=C=O 340, H-H in hydrogen, [H][H] 435; ΔH 871 - 775 = 96 kJ/mol

CC(O)=C=O + hydrogen peroxide, OO -> water, O + O=C=C(O)CO; broken H-C in CC(O)=C=O 329, O-O in hydrogen peroxide, OO 210; formed H-O in water, O 496, C-O in O=C=C(O)CO 300; ΔH 539 - 796 = -257 kJ/mol

CCC(=C=O)c1cccs1 + methane, C -> ethane, CC + CC(=C=O)c1cccs1; broken C-C in CCC(=C=O)c1cccs1 332, C-H in methane, C 438; formed C-C in ethane, CC 377, C-H in CC(=C=O)c1cccs1 381; ΔH 770 - 758 = 12 kJ/mol

CCC(=C=O)c1ccncc1 + hydrogen peroxide, OO -> Oc1ccncc1 + CCC(O)=C=O; broken C-C in CCC(=C=O)c1ccncc1 442, O-O in hydrogen peroxide, OO 210; formed C-O in Oc1ccncc1 470, C-O in CCC(O)=C=O 364; ΔH 652 - 834 = -182 kJ/mol

CCC(C)=C=O + hydrogen fluoride, F -> CCF + CC=C=O; broken C-C in CCC(C)=C=O 370, F-H in hydrogen fluoride, F 570; formed C-F in CCF 473, C-H in CC=C=O 421; ΔH 940 - 894 = 46 kJ/mol